## Vibrations, computed (isolated molecules, harmonic)

### NCC(=O)C(=O)CC(F)(F)F, C5H6F3NO2

Harmonic vibrations (cm^-1): 31, 38, 70, 103, 104, 187, 189, 255, 318, 333, 347, 351, 513, 534, 549, 594, 625, 752, 820, 857, 871, 917, 944, 952, 1123, 1147, 1171, 1173, 1240, 1302, 1307, 1387, 1390, 1425, 1447, 1450, 1678, 1770, 1780, 3054, 3086, 3092, 3132, 3512, 3590
Zero-point energy: 308.1 kJ/mol
Entropy at 298.15 K (vibrations below 60 cm^-1 counted as 60): 447.4 J/(mol K)
Rotational constants (GHz): 2.806, 0.503, 0.465

### NCC(=O)C(=O)CCF, C5H8FNO2

Harmonic vibrations (cm^-1): 35, 56, 78, 105, 107, 185, 227, 285, 320, 357, 395, 532, 580, 724, 776, 812, 892, 921, 940, 1063, 1073, 1102, 1155, 1168, 1216, 1228, 1311, 1355, 1387, 1395, 1441, 1451, 1463, 1527, 1678, 1758, 1773, 3055, 3060, 3080, 3093, 3098, 3137, 3511, 3588
Zero-point energy: 349.8 kJ/mol
Entropy at 298.15 K (vibrations below 60 cm^-1 counted as 60): 424.5 J/(mol K)
Rotational constants (GHz): 4.618, 0.683, 0.603

### NCC(=O)C(=O)Cc1ccc(N)cc1, C10H12N2O2

Harmonic vibrations (cm^-1): 20, 27, 52, 68, 74, 138, 173, 187, 257, 283, 304, 319, 369, 384, 405, 416, 473, 522, 535, 583, 618, 651, 675, 733, 785, 792, 831, 838, 855, 906, 926, 930, 958, 974, 1005, 1035, 1093, 1144, 1150, 1160, 1176, 1201, 1224, 1285, 1302, 1309, 1344, 1360, 1386, 1391, 1453, 1468, 1474, 1558, 1633, 1657, 1675, 1678, 1757, 1768, 3046, 3076, 3098, 3139, 3169, 3173, 3185, 3193, 3507, 3570, 3584, 3673
Zero-point energy: 551.2 kJ/mol
Entropy at 298.15 K (vibrations below 60 cm^-1 counted as 60): 497.0 J/(mol K)
Rotational constants (GHz): 1.150, 0.390, 0.351

### NCCC(=O)C(=O)CCO, C6H11NO3

Harmonic vibrations (cm^-1): 50, 75, 86, 121, 182, 188, 220, 280, 326, 351, 356, 455, 517, 530, 580, 656, 696, 713, 865, 888, 904, 941, 970, 995, 1061, 1091, 1098, 1115, 1161, 1221, 1245, 1269, 1302, 1328, 1358, 1372, 1412, 1429, 1451, 1463, 1495, 1518, 1533, 1658, 1756, 1764, 3029, 3046, 3052, 3059, 3104, 3107, 3122, 3130, 3489, 3573, 3589
Zero-point energy: 462.6 kJ/mol
Entropy at 298.15 K (vibrations below 60 cm^-1 counted as 60): 427.5 J/(mol K)
Rotational constants (GHz): 1.586, 1.150, 0.968

### NCCC(=O)C(=O)Cc1ccc(F)cc1, C11H12FNO2

Harmonic vibrations (cm^-1): 18, 25, 42, 64, 72, 132, 152, 177, 260, 266, 301, 321, 368, 384, 421, 424, 429, 475, 524, 536, 590, 645, 665, 724, 747, 785, 832, 848, 853, 874, 905, 913, 945, 961, 979, 1018, 1036, 1062, 1112, 1122, 1156, 1178, 1195, 1218, 1221, 1267, 1284, 1306, 1321, 1342, 1351, 1404, 1433, 1439, 1451, 1471, 1510, 1551, 1644, 1658, 1661, 1758, 1765, 3005, 3048, 3079, 3090, 3093, 3142, 3183, 3194, 3217, 3218, 3512, 3597
Zero-point energy: 562.1 kJ/mol
Entropy at 298.15 K (vibrations below 60 cm^-1 counted as 60): 505.9 J/(mol K)
Rotational constants (GHz): 0.903, 0.347, 0.292